## Conformers, calculated (isolated molecules, atoms numbered as in the SMILES, hydrogens last, from a machine-learned potential, ±0.004 eV)

### O=CCC(=O)/N=C/[N+](=O)[O-]

| conformer | shape | relative energy (eV) |
| --- | --- | --- |
| 1 | O1-C2-C3-C4 1°; C2-C3-C4-O5 -108°; C3-C4-N6-C7 -108°; N6-C7-N8-O9 175° | 0.000 |
| 2 | O1-C2-C3-C4 130°; C2-C3-C4-O5 5°; C3-C4-N6-C7 119°; N6-C7-N8-O9 -179° | 0.100 |
| 3 | O1-C2-C3-C4 114°; C2-C3-C4-O5 -141°; C3-C4-N6-C7 -129°; N6-C7-N8-O9 175° | 0.139 |

### O=CCC(=O)/N=C\[N+](=O)[O-]

| conformer | shape | relative energy (eV) |
| --- | --- | --- |
| 1 | O1-C2-C3-C4 149°; C2-C3-C4-O5 54°; C3-C4-N6-C7 96°; N6-C7-N8-O9 167° | 0.000 |
| 2 | O1-C2-C3-C4 5°; C2-C3-C4-O5 153°; C3-C4-N6-C7 96°; N6-C7-N8-O9 176° | 0.010 |
| 3 | O1-C2-C3-C4 -141°; C2-C3-C4-O5 -22°; C3-C4-N6-C7 100°; N6-C7-N8-O9 167° | 0.029 |